Calculated effects of one substituent (isolated molecules, 298.15 K, ±0.5 kcal/mol):

Bond dissociation enthalpy

substituent: molecule, product, bond dissociation enthalpy (kcal/mol)
2-thienyl: CP(C)C(=O)Cc1cccs1, CP(C)C(=O)[CH]c1cccs1 + [H], 79.5
4-chlorophenyl: CP(C)C(=O)Cc1ccc(Cl)cc1, CP(C)C(=O)[CH]c1ccc(Cl)cc1 + [H], 83.2
methylthio: CSCC(=O)P(C)C, CS[CH]C(=O)P(C)C + [H], 83.7
cyclopropyl: CP(C)C(=O)CC1CC1, CP(C)C(=O)[CH]C1CC1 + [H], 87.1
formyl: CP(C)C(=O)CC=O, CP(C)C(=O)[CH]C=O + [H], 89.5

Proton affinity

substituent: molecule, product, proton affinity (kcal/mol)
chloro: N#Cc1ccc(Cl)cn1, N#Cc1ccc(Cl)c[nH+]1, 203.5
mercapto: N#Cc1ccc(S)cn1, N#Cc1ccc(S)c[nH+]1, 207.9
ethyl: CCc1ccc(C#N)nc1, CCc1ccc(C#N)[nH+]c1, 212.7
isopropyl: CC(C)c1ccc(C#N)nc1, CC(C)c1ccc(C#N)[nH+]c1, 213.6
cyclopropyl: N#Cc1ccc(C2CC2)cn1, N#Cc1ccc(C2CC2)c[nH+]1, 214.0

substituent: molecule, product, proton affinity (kcal/mol)
H: O=CCC1CO1, [OH+]=CCC1CO1, 185.4
mercapto: O=C(S)CC1CO1, [OH+]=C(S)CC1CO1, 202.8
propargyl: C#CCC(=O)CC1CO1, C#CCC(=[OH+])CC1CO1, 204.9
phenoxy: O=C(CC1CO1)Oc1ccccc1, [OH+]=C(CC1CO1)Oc1ccccc1, 208.6
vinyl: C=CC(=O)CC1CO1, C=CC(=[OH+])CC1CO1, 209.2